# Geometry and vibrations, computed (isolated molecules, Å, at the energy minimum)

## Cc1ccc([C@H]2N[C@H]2B(O)O)cc1, C9H12BNO2

25
C9H12BNO2
C 1.83 3.38 0.67
C 0.94 2.23 0.33
C 0.96 1.66 -0.95
C 0.11 0.60 -1.28
C -0.78 0.10 -0.34
C -1.70 -1.02 -0.67
N -1.27 -1.97 -1.69
C -1.43 -2.44 -0.28
B -0.07 -2.80 0.41
O -0.07 -3.28 1.68
O 1.10 -2.64 -0.26
C -0.80 0.65 0.94
C 0.05 1.71 1.27
H 2.69 3.43 0.01
H 2.19 3.31 1.70
H 1.29 4.33 0.58
H 1.65 2.04 -1.69
H 0.14 0.17 -2.26
H -2.75 -0.75 -0.69
H -2.06 -2.28 -2.25
H -2.31 -3.02 -0.05
H 0.82 -3.46 2.00
H 0.91 -2.31 -1.15
H -1.47 0.25 1.69
H 0.02 2.12 2.26

Frequencies (harmonic, cm-1): 11, 25, 47, 63, 125, 150, 217, 246, 335, 352, 378, 413, 433, 481, 532, 556, 582, 647, 676, 686, 700, 736, 790, 813, 851, 858, 875, 936, 957, 971, 989, 1009, 1030, 1040, 1060, 1065, 1080, 1127, 1147, 1163, 1198, 1232, 1243, 1264, 1304, 1320, 1337, 1417, 1426, 1438, 1447, 1482, 1496, 1501, 1560, 1621, 1667, 3039, 3105, 3127, 3130, 3152, 3167, 3171, 3183, 3195, 3533, 3769, 3858
Zero-point energy: 128.0 kcal/mol
Entropy at 298.15 K (vibrations below 60 cm^-1 counted as 60): 465.8 J/(mol K)
Rotational constants (GHz): 1.455, 0.490, 0.452

## COC(=O)OB(O)c1nc(Cl)nc(C(C)C)n1, C8H11BClN3O4

28
C8H11BClN3O4
C -1.65 4.27 -3.88
O -0.84 3.21 -3.34
C -1.39 2.58 -2.32
O -2.48 2.84 -1.84
O -0.56 1.62 -1.90
B -0.87 0.80 -0.82
O -1.98 0.90 -0.09
C 0.21 -0.31 -0.48
N 1.04 -0.69 -1.47
C 1.90 -1.63 -1.11
Cl 2.98 -2.19 -2.33
N 2.02 -2.20 0.08
C 1.15 -1.74 0.99
C 1.22 -2.32 2.38
C -0.11 -2.99 2.73
C 1.56 -1.21 3.38
N 0.22 -0.81 0.75
H -1.87 5.01 -3.11
H -2.58 3.87 -4.28
H -1.05 4.71 -4.67
H -2.54 1.61 -0.43
H 2.01 -3.06 2.37
H -0.33 -3.80 2.05
H -0.92 -2.26 2.69
H -0.06 -3.40 3.74
H 2.52 -0.75 3.14
H 1.62 -1.63 4.38
H 0.79 -0.45 3.37

Frequencies (harmonic, cm-1): 8, 20, 51, 54, 70, 102, 131, 144, 152, 160, 181, 207, 226, 242, 253, 292, 296, 316, 342, 389, 440, 473, 505, 545, 626, 661, 695, 737, 746, 802, 837, 853, 855, 865, 941, 942, 959, 983, 998, 1032, 1092, 1135, 1135, 1160, 1191, 1199, 1230, 1270, 1283, 1335, 1354, 1357, 1399, 1407, 1416, 1431, 1482, 1491, 1495, 1500, 1501, 1509, 1509, 1522, 1553, 1588, 1774, 3040, 3041, 3074, 3081, 3117, 3120, 3126, 3132, 3160, 3193, 3664
Zero-point energy: 130.4 kcal/mol
Entropy at 298.15 K (vibrations below 60 cm^-1 counted as 60): 567.0 J/(mol K)
Rotational constants (GHz): 0.604, 0.216, 0.167